**Proton affinities (computed, isolated molecules, 298.15 K, machine-learned potential, ±2 kJ/mol)**

**N#CC(N)Cc1ccccc1**

ion formed: atom | proton affinity (kJ/mol)
N#CC([NH3+])Cc1ccccc1: N | 870.2
[NH+]#CC(N)Cc1ccccc1: N | 808.4

**C=CCC(N)C(=O)NCN(C)C**

C=CCC(N)C(=O)NC[NH+](C)C: N | 985.1
C=CCC(N)C(=[OH+])NCN(C)C: O | 965.0
C=CCC([NH3+])C(=O)NCN(C)C: N | 953.2

**N#Cc1cccc(OCCO)c1**

[NH+]#Cc1cccc(OCCO)c1: N | 816.7
N#Cc1cccc([OH+]CCO)c1: O | 786.8
N#Cc1cccc(OCC[OH2+])c1: O | 773.8